Relaxed molecules, calculated positions (Å). Atoms in no particular order

atom,x (Å),y (Å),z (Å)
H1,-1.686,-0.727,0.772
H2,0.089,-3.038,-0.002
H3,-1.438,1.309,3.783
C4,-0.215,-0.586,-2.252
H5,-0.926,1.615,0.106
C6,0.928,-0.767,-1.210
H7,-0.050,3.072,2.659
H8,0.523,0.453,2.528
C9,-1.430,1.375,2.696
H10,0.754,1.962,0.564
H11,-1.051,-1.492,2.214
C12,1.734,-1.497,-2.326
H13,1.388,0.203,-1.010
H14,-0.755,0.358,-2.248
C15,-0.834,2.638,2.040
C16,-0.784,-0.829,1.385
H17,1.571,-2.575,-2.290
H18,1.770,-1.814,1.200
H19,-2.432,1.171,2.318
H20,-1.519,3.423,1.731
H21,-0.936,-1.404,-2.198
H22,0.511,-1.415,-4.233
C23,0.819,-0.827,-3.372
H24,2.803,-1.304,-2.382
H25,1.244,0.114,-3.716
C26,-0.237,1.727,0.947
C27,-0.385,0.534,1.924
Si28,0.546,-1.676,0.372

Bonds of each atom but hydrogen, with their lengths:
C4: C6 1.557, H14 1.088, H21 1.092, C23 1.543
C6: C4 1.557, C12 1.558, H13 1.092, Si28 1.864
C9: H3 1.089, C15 1.543, H19 1.090, C27 1.548
C12: C6 1.558, H17 1.091, C23 1.543, H24 1.088
C15: H7 1.089, C9 1.543, H20 1.087, C26 1.543
C16: H1 1.095, H11 1.095, C27 1.519, Si28 1.874
C23: C4 1.543, C12 1.543, H22 1.087, H25 1.088
C26: H5 1.093, H10 1.088, C15 1.543, C27 1.549
C27: H8 1.094, C9 1.548, C16 1.519, C26 1.549
Si28: H2 1.485, C6 1.864, C16 1.874, H18 1.484

SMILES: C1CC(C[SiH2]C2CCC2)C1

Atoms in the order of the SMILES: C15, C9, C27, C16, Si28, C6, C4, C23, C12, C26

atom,x (Å),y (Å),z (Å)
C1,2.975,-0.592,-0.110
C2,4.387,-0.835,-0.176
H3,0.015,-2.189,-0.469
C4,0.215,-0.109,0.023
H5,3.200,1.480,0.407
C6,0.712,-1.382,-0.278
C7,2.499,0.683,0.206
O8,-3.135,1.571,-0.006
H9,0.789,1.900,0.555
C10,-1.817,1.298,-0.029
H11,-1.246,2.207,-0.147
H12,-1.839,-0.802,0.131
N13,5.526,-1.031,-0.228
C14,-1.235,0.092,0.061
C15,2.073,-1.628,-0.346
H16,-3.895,-0.231,-0.687
H17,2.443,-2.616,-0.583
H18,-3.796,-0.060,1.084
C19,1.137,0.916,0.277
C20,-4.002,0.462,0.148
H21,-5.008,0.865,0.165

Bonds of each atom but hydrogen, with their lengths:
C1: C2 1.434, C7 1.397, C15 1.394
C2: C1 1.434, N13 1.157
C4: C6 1.399, C14 1.464, C19 1.402
C6: H3 1.083, C4 1.399, C15 1.385
C7: C1 1.397, H5 1.080, C19 1.384
O8: C10 1.346, C20 1.416
C10: O8 1.346, H11 1.080, C14 1.342
N13: C2 1.157
C14: C4 1.464, C10 1.342, H12 1.081
C15: C1 1.394, C6 1.385, H17 1.081
C19: C4 1.402, C7 1.384, H9 1.080
C20: O8 1.416, H16 1.090, H18 1.091, H21 1.084

Double bond: C10=C14
Triple bond: C2#N13
Aromatic bonds: C1:C7, C1:C15, C4:C6, C4:C19, C6:C15, C7:C19

C10=C14 E: O8 and C4 on opposite sides

SMILES: CO/C=C/c1ccc(C#N)cc1

Atoms in the order of the SMILES: C20, O8, C10, C14, C4, C6, C15, C1, C2, N13, C7, C19

atom,x (Å),y (Å),z (Å)
C1,-0.621,-0.824,0.101
Cl2,-0.068,0.322,-3.318
H3,0.405,-1.466,1.869
H4,2.463,-0.416,1.541
H5,1.861,0.227,-0.007
H6,-2.191,0.622,-2.375
C7,1.933,0.413,1.067
H8,-0.324,1.549,0.411
C9,-1.368,-0.045,-2.137
H10,2.476,1.337,1.242
C11,-0.898,0.176,-0.746
O12,0.648,0.572,1.650
C13,-0.154,-0.598,1.511
H14,-0.734,-1.839,-0.251
H15,-1.658,-1.078,-2.294
O16,-0.777,1.491,-0.446
H17,-0.998,-0.443,2.185

Bonds of each atom but hydrogen, with their lengths:
C1: C11 1.339, C13 1.502, H14 1.080
Cl2: C9 1.794
C7: H4 1.092, H5 1.092, H10 1.086, O12 1.420
C9: Cl2 1.794, H6 1.086, C11 1.485, H15 1.084
C11: C1 1.339, C9 1.485, O16 1.354
O12: C7 1.420, C13 1.425
C13: C1 1.502, H3 1.093, O12 1.425, H17 1.091
O16: H8 0.971, C11 1.354

Double bond: C1=C11

C1=C11 Z: C13 and O16 on the same side

SMILES: COC/C=C(\O)CCl

Atoms in the order of the SMILES: C7, O12, C13, C1, C11, O16, C9, Cl2

atom,x (Å),y (Å),z (Å)
C1,-1.338,0.781,-0.486
H2,-0.762,1.675,-0.252
H3,-1.981,1.511,-2.399
C4,-2.418,1.088,-1.498
C5,0.808,0.643,3.232
C6,-0.779,-0.209,1.738
O7,-0.368,-1.325,1.932
C8,1.899,-1.731,-0.968
H9,1.023,-2.154,-0.479
H10,-3.120,1.808,-1.083
N11,3.175,-0.262,0.785
H12,2.354,-0.458,-2.675
H13,0.503,-0.056,4.005
H14,2.545,-2.548,-1.283
C15,2.618,-0.927,0.020
C16,-1.889,0.151,0.783
O17,0.673,1.380,-2.185
H18,1.045,1.611,3.660
C19,0.558,0.241,-1.816
O20,-0.423,-0.205,-1.015
H21,-2.430,-0.760,0.535
O22,-0.286,0.885,2.330
H23,1.660,0.246,2.688
H24,-2.962,0.179,-1.755
H25,-2.565,0.859,1.259
H26,0.970,-1.535,-2.891
C27,1.488,-0.890,-2.181

Bonds of each atom but hydrogen, with their lengths:
C1: H2 1.089, C4 1.512, C16 1.520, O20 1.445
C4: C1 1.512, H3 1.087, H10 1.088, H24 1.090
C5: H13 1.086, H18 1.085, O22 1.438, H23 1.086
C6: O7 1.205, C16 1.508, O22 1.338
O7: C6 1.205
C8: H9 1.089, H14 1.088, C15 1.463, C27 1.532
N11: C15 1.157
C15: C8 1.463, N11 1.157
C16: C1 1.520, C6 1.508, H21 1.088, H25 1.088
O17: C19 1.203
C19: O17 1.203, O20 1.343, C27 1.509
O20: C1 1.445, C19 1.343
O22: C5 1.438, C6 1.338
C27: C8 1.532, H12 1.087, C19 1.509, H26 1.090

Double bonds: C6=O7, O17=C19
Triple bond: N11#C15

C1 [C@H]: H2, C4, O20 anticlockwise seen from C16

SMILES: COC(=O)C[C@H](C)OC(=O)CCC#N

Atoms in the order of the SMILES: C5, O22, C6, O7, C16, C1, C4, O20, C19, O17, C27, C8, C15, N11

atom,x (Å),y (Å),z (Å)
O1,0.814,-1.194,0.148
C2,2.491,1.246,-0.803
C3,-0.529,0.196,2.565
C4,-0.843,-1.124,1.848
H5,-0.314,-1.935,2.350
H6,-0.823,1.599,1.257
C7,0.602,-0.101,-2.193
H8,-1.917,-1.302,1.894
H9,3.120,0.856,-1.599
H10,-0.673,-1.715,-2.458
H11,2.365,0.517,-0.007
O12,1.466,-0.529,-2.905
H13,-1.835,0.201,-0.366
H14,-1.430,-0.145,-2.705
H15,0.546,0.385,2.507
H16,2.881,2.188,-0.429
O17,-1.269,1.277,2.052
S18,0.886,1.610,-1.510
O19,-0.062,1.897,-0.394
H20,-2.168,-1.497,-0.601
H21,-0.798,0.093,3.615
C22,-0.364,-1.061,0.424
C23,-0.771,-0.713,-2.043
C24,-1.375,-0.748,-0.644

Bonds of each atom but hydrogen, with their lengths:
O1: C22 1.217
C2: H9 1.087, H11 1.087, H16 1.086, S18 1.791
C3: C4 1.535, H15 1.093, O17 1.407, H21 1.089
C4: C3 1.535, H5 1.091, H8 1.090, C22 1.504
C7: O12 1.199, S18 1.864, C23 1.511
O12: C7 1.199
O17: C3 1.407, H6 0.967
S18: C2 1.791, C7 1.864, O19 1.492
O19: S18 1.492
C22: O1 1.217, C4 1.504, C24 1.504
C23: C7 1.511, H10 1.089, H14 1.093, C24 1.524
C24: H13 1.091, H20 1.092, C22 1.504, C23 1.524

Double bonds: O1=C22, C7=O12, S18=O19

SMILES: C[S@](=O)C(=O)CCC(=O)CCO

Atoms in the order of the SMILES: C2, S18, O19, C7, O12, C23, C24, C22, O1, C4, C3, O17

atom,x (Å),y (Å),z (Å)
O1,1.075,1.819,-2.401
H2,4.507,2.138,-2.063
H3,5.067,0.777,-1.072
C4,-0.458,0.180,-0.701
H5,3.483,0.698,-1.866
C6,-2.906,-2.482,1.543
C7,-3.737,-3.384,2.285
N8,-4.409,-4.112,2.885
C9,-2.957,-2.475,0.150
H10,0.556,1.279,0.813
C11,-2.148,-1.599,-0.558
H12,-0.543,0.084,-1.778
H13,2.442,3.657,-1.351
H14,-0.581,-0.077,2.037
C15,4.198,1.354,-1.377
H16,-3.623,-3.150,-0.366
C17,0.395,1.110,-0.243
C18,1.157,1.953,-1.196
H19,-2.012,-1.626,3.298
C20,-1.244,-0.741,1.502
C21,-2.045,-1.611,2.219
S22,3.509,2.068,0.128
C23,2.106,2.957,-0.590
H24,1.641,3.494,0.236
H25,-2.186,-1.590,-1.639
C26,-1.284,-0.720,0.101

Bonds of each atom but hydrogen, with their lengths:
O1: C18 1.215
C4: H12 1.085, C17 1.342, C26 1.461
C6: C7 1.433, C9 1.394, C21 1.399
C7: C6 1.433, N8 1.158
N8: C7 1.158
C9: C6 1.394, C11 1.387, H16 1.080
C11: C9 1.387, H25 1.082, C26 1.398
C15: H2 1.087, H3 1.087, H5 1.087, S22 1.803
C17: C4 1.342, H10 1.081, C18 1.483
C18: O1 1.215, C17 1.483, C23 1.509
C20: H14 1.080, C21 1.383, C26 1.402
C21: C6 1.399, H19 1.080, C20 1.383
S22: C15 1.803, C23 1.809
C23: H13 1.087, C18 1.509, S22 1.809, H24 1.089
C26: C4 1.461, C11 1.398, C20 1.402

Double bonds: O1=C18, C4=C17
Triple bond: C7#N8
Aromatic bonds: C6:C9, C6:C21, C9:C11, C11:C26, C20:C21, C20:C26

C17=C4 E: C18 and C26 on opposite sides

SMILES: CSCC(=O)/C=C/c1ccc(C#N)cc1

Atoms in the order of the SMILES: C15, S22, C23, C18, O1, C17, C4, C26, C11, C9, C6, C7, N8, C21, C20

atom,x (Å),y (Å),z (Å)
C1,1.808,0.541,1.878
C2,-0.045,1.309,0.649
C3,-1.438,1.138,0.152
C4,-3.320,1.220,-1.213
H5,0.112,-0.684,1.420
C6,0.759,0.031,0.899
H7,-1.387,2.176,-1.732
O8,1.155,1.558,2.655
H9,0.495,1.928,-0.078
C10,-1.960,1.594,-1.025
H11,2.174,-0.215,2.566
H12,-0.508,-1.708,-0.803
H13,-4.790,0.080,-0.041
H14,0.028,-0.750,-2.193
H15,3.142,-1.974,-0.092
C16,0.078,2.041,1.985
C17,-3.802,0.485,-0.170
H18,2.096,-2.167,-2.363
C19,1.437,-2.409,-1.531
O20,-0.616,2.907,2.420
H21,-3.908,1.484,-2.077
C22,2.058,-1.980,-0.184
H23,1.632,-2.552,0.642
H24,2.654,0.992,1.354
C25,1.327,-0.625,-0.333
S26,-2.614,0.250,1.041
H27,1.102,-3.439,-1.632
H28,1.966,0.085,-0.868
C29,0.364,-1.317,-1.328

Bonds of each atom but hydrogen, with their lengths:
C1: C6 1.523, O8 1.437, H11 1.086, H24 1.093
C2: C3 1.489, C6 1.530, H9 1.097, C16 1.528
C3: C2 1.489, C10 1.366, S26 1.721
C4: C10 1.423, C17 1.364, H21 1.078
C6: C1 1.523, C2 1.530, H5 1.096, C25 1.507
O8: C1 1.437, C16 1.357
C10: C3 1.366, C4 1.423, H7 1.080
C16: C2 1.528, O8 1.357, O20 1.192
C17: C4 1.364, H13 1.076, S26 1.713
C19: H18 1.089, C22 1.544, H27 1.088, C29 1.544
O20: C16 1.192
C22: H15 1.088, C19 1.544, H23 1.091, C25 1.547
C25: C6 1.507, C22 1.547, H28 1.095, C29 1.548
S26: C3 1.721, C17 1.713
C29: H12 1.090, H14 1.087, C19 1.544, C25 1.548

Double bond: C16=O20
Aromatic bonds: C3:C10, C3:S26, C4:C10, C4:C17, C17:S26

C6 [C@H]: H5, C25, C2 anticlockwise seen from C1

SMILES: O=C1OC[C@H](C2CCC2)[C@H]1c1cccs1

Atoms in the order of the SMILES: O20, C16, O8, C1, C6, C25, C29, C19, C22, C2, C3, C10, C4, C17, S26

atom,x (Å),y (Å),z (Å)
O1,2.779,-0.299,1.039
C2,-0.756,-0.373,1.139
C3,-1.046,0.060,-2.408
C4,1.446,-0.272,0.947
N5,-0.887,-0.508,-3.402
H6,0.632,-1.194,2.735
H7,-2.296,0.738,-0.877
C8,-1.242,0.788,-1.148
H9,-1.751,-0.567,1.499
O10,0.927,0.300,-0.162
C11,-0.441,0.226,-0.030
H12,-0.995,1.836,-1.319
C13,0.482,-0.705,1.791
H14,3.149,-0.030,0.194

Bonds of each atom but hydrogen, with their lengths:
O1: C4 1.336, H14 0.961
C2: H9 1.076, C11 1.351, C13 1.438
C3: N5 1.156, C8 1.468
C4: O1 1.336, O10 1.351, C13 1.352
N5: C3 1.156
C8: C3 1.468, H7 1.089, C11 1.486, H12 1.090
O10: C4 1.351, C11 1.376
C11: C2 1.351, C8 1.486, O10 1.376
C13: C2 1.438, C4 1.352, H6 1.074

Triple bond: C3#N5
Aromatic bonds: C2:C11, C2:C13, C4:O10, C4:C13, O10:C11

SMILES: N#CCc1ccc(O)o1

Atoms in the order of the SMILES: N5, C3, C8, C11, C2, C13, C4, O1, O10